Acidities, computed (gas phase, 298.15 K, machine-learned potential, ±0.4 kcal/mol)

**CS(=O)CO**

ion formed     atom  deprotonation enthalpy (kcal/mol)
CS(=O)C[O-]    O     353.6
[CH2-]S(=O)CO  C     365.8
CS(=O)[CH-]O   C     378.0

**C[Si](C)(C)CO**

ion formed        atom  deprotonation enthalpy (kcal/mol)
C[Si](C)(C)C[O-]  O     373.9

**N#CCO**

ion formed  atom  deprotonation enthalpy (kcal/mol)
N#CC[O-]    O     357.5
N#C[CH-]O   C     374.5

**O=[N+]([O-])CO**

ion formed          atom  deprotonation enthalpy (kcal/mol)
O=[N+]([O-])[CH-]O  C     348.9

**OCB(O)O**

ion formed  atom  deprotonation enthalpy (kcal/mol)
[O-]B(O)CO  O     350.7